## Bonds broken and formed (calculated, gas phase, 298.15 K, bond dissociation enthalpies in kJ/mol, from a machine-learned potential, ±1.8 kJ/mol)

CSCCCCl + S -> CSCS + CCCl; broken C-C in CSCCCCl 342.7, S-H in S 380.5; formed C-S in CSCS 280.5, C-H in CCCl 424.7; ΔH 723.2 - 705.2 = 18.0 kJ/mol

CSCCF + CCl -> C + CSCC(F)Cl; broken H-C in CSCCF 410.5, C-Cl in CCl 349.7; formed H-C in C 438.0, C-Cl in CSCC(F)Cl 353.8; ΔH 760.2 - 791.8 = -31.6 kJ/mol